**Calculated reaction enthalpies from bond strengths (isolated molecules, 298.15 K, bond dissociation enthalpies in kJ/mol, ±1.9 kJ/mol)**

CCC(=O)C(=O)O + hydrogen bromide, Br -> CCC(=O)Br + formic acid, O=CO; broken C-C in CCC(=O)C(=O)O 340.1, Br-H in hydrogen bromide, Br 364.7; formed C-Br in CCC(=O)Br 292.5, C-H in formic acid, O=CO 411.6; ΔH 704.8 - 704.1 = 0.7 kJ/mol